Enthalpies of homolysis, calculated (isolated molecules, 298.15 K, some bonds left out, ±1.9 kJ/mol)

C1CC2NCCC2N1

bond	radicals formed	enthalpy of homolysis (kJ/mol)
C-H	[CH]1CNC2CCNC12 + [H] (hydrogen atom)	416.1
C-H	C1CC2NCC[C]2N1 + [H] (hydrogen atom)	388.2
N-H	C1CC2NCCC2[N]1 + [H] (hydrogen atom)	386.9
C-H	[CH]1CC2NCCC2N1 + [H] (hydrogen atom)	379.7

NCC(O)=CC(=O)CS

bond	radicals formed	enthalpy of homolysis (kJ/mol)
C-O	NC[C]=CC(=O)CS + [OH] (hydroxyl radical)	503.7
C-H	NCC(O)=[C]C(=O)CS + [H] (hydrogen atom)	486.1
C-C	[CH]=C(O)CN + O=[C]CS	454.6
N-H	[NH]CC(O)=CC(=O)CS + [H] (hydrogen atom)	423.0
O-H	NCC([O])=CC(=O)CS + [H] (hydrogen atom)	396.1
S-H	NCC(O)=CC(=O)C[S] + [H] (hydrogen atom)	366.5
C-C	NCC(O)=C[C]=O + [CH2]S	338.6
C-H	NCC(O)=CC(=O)[CH]S + [H] (hydrogen atom)	337.4
C-H	N[CH]C(O)=CC(=O)CS + [H] (hydrogen atom)	316.1
C-N	[NH2] (amino radical) + [CH2]C(O)=CC(=O)CS	309.4
C-S	[CH2]C(=O)C=C(O)CN + [SH] (sulfanyl radical)	283.0

CCC(Br)CCO

bond	radicals formed	enthalpy of homolysis (kJ/mol)
O-H	CCC(Br)CC[O] + [H] (hydrogen atom)	439.0
C-H	[CH2]CC(Br)CCO + [H] (hydrogen atom)	426.3
C-H	CC[C](Br)CCO + [H] (hydrogen atom)	406.8
C-H	CCC(Br)[CH]CO + [H] (hydrogen atom)	404.4
C-H	CCC(Br)C[CH]O + [H] (hydrogen atom)	401.8
C-H	C[CH]C(Br)CCO + [H] (hydrogen atom)	400.3
C-O	[CH2]CC(Br)CC + [OH] (hydroxyl radical)	397.0
C-C	CC[CH]Br + [CH2]CO	377.2
C-C	[CH2]C (ethyl radical) + OCC[CH]Br	374.2
C-C	[CH3] (methyl radical) + [CH2]C(Br)CCO	367.3
C-C	[CH2]C(Br)CC + [CH2]O	356.3
C-Br	CC[CH]CCO + [Br] (bromine atom)	302.6

CS(=O)C(=O)C1CC1

bond	radicals formed	enthalpy of homolysis (kJ/mol)
C-H	CS(=O)C(=O)C1[CH]C1 + [H] (hydrogen atom)	459.0
C-H	CS(=O)C(=O)[C]1CC1 + [H] (hydrogen atom)	441.9
C-H	[CH2]S(=O)C(=O)C1CC1 + [H] (hydrogen atom)	419.8
C-S	[CH3] (methyl radical) + O=[S]C(=O)C1CC1	219.1
C-S	C[S]=O + O=[C]C1CC1	192.3

N=CS

bond	radicals formed	enthalpy of homolysis (kJ/mol)
C-H	N=[C]S + [H] (hydrogen atom)	392.0
N-H	[N]=CS + [H] (hydrogen atom)	382.0
S-H	N=C[S] + [H] (hydrogen atom)	367.7
C-S	[CH]=N + [SH] (sulfanyl radical)	320.1

C1CC2COC2CO1

bond	radicals formed	enthalpy of homolysis (kJ/mol)
C-H	C1C[C]2COC2CO1 + [H] (hydrogen atom)	418.5
C-H	[CH]1COCC2OCC12 + [H] (hydrogen atom)	403.8
C-H	[CH]1CC2COC2CO1 + [H] (hydrogen atom)	401.8
C-H	[CH]1OC2COCCC12 + [H] (hydrogen atom)	401.7
C-H	C1CC2CO[C]2CO1 + [H] (hydrogen atom)	397.6
C-H	[CH]1OCCC2COC12 + [H] (hydrogen atom)	380.4